## Conformers of CC(=O)CO[SiH2]Br (computed, isolated molecules, atoms numbered as in the SMILES, hydrogens last, ±0.1 kcal/mol)

{"conformer": "1", "shape": "C1-C2-C4-O5 -176°; C2-C4-O5-Si6 -45°; C4-O5-Si6-Br7 -37°", "relative_energy_kcal_per_mol": 0.00}
{"conformer": "2", "shape": "C1-C2-C4-O5 -5°; C2-C4-O5-Si6 -176°; C4-O5-Si6-Br7 -61°", "relative_energy_kcal_per_mol": 1.14}
{"conformer": "3", "shape": "C1-C2-C4-O5 12°; C2-C4-O5-Si6 -170°; C4-O5-Si6-Br7 61°", "relative_energy_kcal_per_mol": 1.17}
{"conformer": "4", "shape": "C1-C2-C4-O5 -172°; C2-C4-O5-Si6 -75°; C4-O5-Si6-Br7 -86°", "relative_energy_kcal_per_mol": 1.31}
{"conformer": "5", "shape": "C1-C2-C4-O5 179°; C2-C4-O5-Si6 173°; C4-O5-Si6-Br7 62°", "relative_energy_kcal_per_mol": 2.93}